**Calculated conformers (isolated molecules, atoms numbered as in the SMILES, hydrogens last, ±0.1 kcal/mol)**

CN(C)[C@H]1CC[C@H](C(=O)/C(Cl)=C\c2cc[nH]c2O)[C@@H](C(F)(F)F)C1

conformer,shape,energy above the lowest (kcal/mol)
1,C1-N2-C4-C5 -54°; C6-C7-C8-O9 -81°; C7-C8-C10-Cl11 -8°; C10-C12-C13-C14 -162°; N16-C17-O18-H41 151°; N2 on C4 equatorial; C8 on C7 equatorial; C20 on C19 equatorial; hydrogen bond O18-H···O9 1.55 Å,0.00
2,C1-N2-C4-C5 64°; C6-C7-C8-O9 -114°; C7-C8-C10-Cl11 9°; C10-C12-C13-C14 -168°; N16-C17-O18-H41 150°; hydrogen bond O18-H···O9 1.55 Å,6.70
3,C1-N2-C4-C5 -54°; C6-C7-C8-O9 -72°; C7-C8-C10-Cl11 -28°; C10-C12-C13-C14 9°; N16-C17-O18-H41 -174°; N2 on C4 equatorial; C8 on C7 equatorial; C20 on C19 equatorial,7.37

Nc1ccc(CC(=O)NCC2CC2)cc1

conformer,shape,energy above the lowest (kcal/mol)
1,H16-N1-C2-C3 -156°; C4-C5-C6-C7 -90°; C5-C6-C7-O8 -177°; C6-C7-N9-C10 -178°; C7-N9-C10-C11 94°,0.00
2,H16-N1-C2-C3 156°; C4-C5-C6-C7 90°; C5-C6-C7-O8 179°; C6-C7-N9-C10 178°; C7-N9-C10-C11 162°,0.28
3,H16-N1-C2-C3 26°; C4-C5-C6-C7 -88°; C5-C6-C7-O8 173°; C6-C7-N9-C10 177°; C7-N9-C10-C11 -117°,0.42
4,H16-N1-C2-C3 156°; C4-C5-C6-C7 -98°; C5-C6-C7-O8 -169°; C6-C7-N9-C10 -178°; C7-N9-C10-C11 98°,0.47

CC#Cc1cccn1C(=O)O

conformer,shape,energy above the lowest (kcal/mol)
1,C7-N8-C9-O10 0°; N8-C9-O11-H18 0°,0.00
2,C7-N8-C9-O10 -179°; N8-C9-O11-H18 -180°,0.64
3,C7-N8-C9-O10 0°; N8-C9-O11-H18 -180°,0.79
4,C7-N8-C9-O10 -155°; N8-C9-O11-H18 14°,7.00

COC(Cc1ccc(C)cc1)(NC(C)=O)OC

conformer,shape,energy above the lowest (kcal/mol)
1,C1-O2-C3-C4 66°; O2-C3-C4-C5 66°; C3-C4-C5-C6 -74°; O2-C3-N12-C13 -173°; C3-N12-C13-C14 168°,0.00
2,C1-O2-C3-C4 -172°; O2-C3-C4-C5 172°; C3-C4-C5-C6 75°; O2-C3-N12-C13 -68°; C3-N12-C13-C14 -169°,0.00
3,C1-O2-C3-C4 -50°; O2-C3-C4-C5 -165°; C3-C4-C5-C6 -76°; O2-C3-N12-C13 70°; C3-N12-C13-C14 166°,2.46
4,C1-O2-C3-C4 58°; O2-C3-C4-C5 170°; C3-C4-C5-C6 -91°; O2-C3-N12-C13 167°; C3-N12-C13-C14 -17°,2.81
5,C1-O2-C3-C4 179°; O2-C3-C4-C5 168°; C3-C4-C5-C6 49°; O2-C3-N12-C13 -58°; C3-N12-C13-C14 -3°,3.20

COC[C@H]1CC[C@H]1C(=O)O

conformer,shape,energy above the lowest (kcal/mol)
1,C1-O2-C3-C4 168°; O2-C3-C4-C5 -170°; C6-C7-C8-O9 25°; C7-C8-O10-H22 -177°,0.00
2,C1-O2-C3-C4 -171°; O2-C3-C4-C5 -53°; C6-C7-C8-O9 152°; C7-C8-O10-H22 -178°,0.44
3,C1-O2-C3-C4 176°; O2-C3-C4-C5 -166°; C6-C7-C8-O9 48°; C7-C8-O10-H22 -180°,1.12
4,C1-O2-C3-C4 -178°; O2-C3-C4-C5 73°; C6-C7-C8-O9 13°; C7-C8-O10-H22 -178°,1.20
5,C1-O2-C3-C4 -162°; O2-C3-C4-C5 -43°; C6-C7-C8-O9 -179°; C7-C8-O10-H22 178°,1.72

CC(=O)c1nn(C(=O)OC=O)nc1S(=O)(=O)NP(C)C

conformer,shape,energy above the lowest (kcal/mol)
1,C1-C2-C4-N5 20°; N5-N6-C7-O8 -3°; N6-C7-O9-C10 174°; C7-O9-C10-O11 175°; N12-C13-S14-O15 -126°; hydrogen bond N17-H···O3 2.15 Å,0.00
2,C1-C2-C4-N5 18°; N5-N6-C7-O8 -180°; N6-C7-O9-C10 -180°; C7-O9-C10-O11 -180°; N12-C13-S14-O15 9°; hydrogen bond N17-H···O3 2.12 Å,2.09
3,C1-C2-C4-N5 15°; N5-N6-C7-O8 -7°; N6-C7-O9-C10 -71°; C7-O9-C10-O11 -9°; N12-C13-S14-O15 10°; hydrogen bond N17-H···O3 2.14 Å,2.39
4,C1-C2-C4-N5 15°; N5-N6-C7-O8 5°; N6-C7-O9-C10 -147°; C7-O9-C10-O11 18°; N12-C13-S14-O15 11°; hydrogen bond N17-H···O3 2.13 Å,3.37
5,C1-C2-C4-N5 -159°; N5-N6-C7-O8 -176°; N6-C7-O9-C10 -177°; C7-O9-C10-O11 -179°; N12-C13-S14-O15 -125°,4.26